Computed geometry and vibrations of C1CC[C@H]2OCN[C@@H]2SC1, C7H13NOS (isolated molecules, Å, at the energy minimum)

23
C1CC[C@H]2OCN[C@@H]2SC1
H -0.5303 0.5705 -1.2433
C 0.1613 -1.2257 -0.2426
H 0.6126 2.2988 1.8576
H 1.4675 1.9758 -0.4504
H -2.3206 0.7760 0.4087
C 0.0540 1.6937 1.1420
H -0.6358 2.3765 0.6382
H -2.7402 -0.2341 1.7794
H -0.1524 -0.1042 2.3574
N 0.5529 -2.1706 -1.2903
C -0.7837 0.6715 1.9186
C 0.8037 -1.3284 -2.4439
O 1.2861 -0.0903 -1.9427
S -1.5633 -1.5074 0.2283
H -0.1354 -1.1609 -2.9786
H -1.2403 1.2010 2.7570
C -1.9251 0.0417 1.1119
C 1.0448 1.1453 0.1161
C 0.4152 0.1731 -0.8519
H 1.8763 0.6438 0.6172
H 1.5461 -1.7594 -3.1080
H 0.7893 -1.3717 0.6348
H 1.4174 -2.6150 -1.0153

Vibrational wavenumbers, cm⁻¹: 96, 112, 175, 239, 262, 297, 340, 369, 398, 465, 474, 619, 669, 717, 784, 815, 829, 862, 900, 932, 968, 979, 1004, 1024, 1079, 1082, 1103, 1108, 1129, 1164, 1178, 1220, 1243, 1256, 1281, 1285, 1327, 1346, 1356, 1369, 1376, 1390, 1396, 1426, 1470, 1482, 1492, 1498, 1504, 1531, 2988, 3025, 3027, 3034, 3036, 3043, 3070, 3076, 3080, 3093, 3100, 3146, 3549
Zero-point energy: 530.5 kJ/mol
Entropy at 298.15 K (vibrations below 60 cm^-1 counted as 60): 389.2 J/(mol K)
Rotational constants (GHz): 1.706, 1.089, 0.734